Deprotonation enthalpies (calculated, gas phase, 298.15 K, ±0.02 eV)

O=C(CBr)CBr

{"ion_formed": "O=C([CH-]Br)CBr", "atom": "C", "deprotonation_enthalpy_ev": 15.124}

O=C(O)CS(=O)(=O)NCCl

{"ion_formed": "O=C([O-])CS(=O)(=O)NCCl", "atom": "O", "deprotonation_enthalpy_ev": 13.897}
{"ion_formed": "O=C(O)CS(=O)(=O)[N-]CCl", "atom": "N", "deprotonation_enthalpy_ev": 13.904}
{"ion_formed": "O=C(O)[CH-]S(=O)(=O)NCCl", "atom": "C", "deprotonation_enthalpy_ev": 14.515}

CCc1cc(S(C)(=O)=O)cc(NC(C)=O)n1

{"ion_formed": "CCc1cc(S(C)(=O)=O)cc([N-]C(C)=O)n1", "atom": "N", "deprotonation_enthalpy_ev": 14.764}
{"ion_formed": "[CH2-]S(=O)(=O)c1cc(CC)nc(NC(C)=O)c1", "atom": "C", "deprotonation_enthalpy_ev": 15.454}
{"ion_formed": "[CH2-]C(=O)Nc1cc(S(C)(=O)=O)cc(CC)n1", "atom": "C", "deprotonation_enthalpy_ev": 15.455}

OC=CCC1CC1

{"ion_formed": "[O-]C=CCC1CC1", "atom": "O", "deprotonation_enthalpy_ev": 15.343}

NNc1nncs1

{"ion_formed": "N[N-]c1nncs1", "atom": "N", "deprotonation_enthalpy_ev": 15.012}
{"ion_formed": "[NH-]Nc1nncs1", "atom": "N", "deprotonation_enthalpy_ev": 15.909}

N#CCC=CCC=O

{"ion_formed": "N#CCC=C[CH-]C=O", "atom": "C", "deprotonation_enthalpy_ev": 14.872}
{"ion_formed": "N#C[CH-]C=CCC=O", "atom": "C", "deprotonation_enthalpy_ev": 15.114}